# Enthalpies of isomers of C10H9F3O, calculated (isolated molecules, 298.15 K, ±3 kJ/mol)

{"isomer": "O/C(=C\\c1ccccc1)CC(F)(F)F", "delta_h_relative_to_the_lowest_isomer_listed_kj_per_mol": 35.0}
{"isomer": "FC(F)(F)Oc1ccc2c(c1)CCC2", "delta_h_relative_to_the_lowest_isomer_listed_kj_per_mol": 0.0}